# Calculated geometry (isolated molecules, Å, at the energy minimum)

## C=C[C@]12CC[C@H](N)C[C@H]1SCc1cc(C=O)cc(C)c12, C17H21NOS

Rotational constants (GHz): 0.540, 0.221, 0.200

41
C=C[C@]12CC[C@H](N)C[C@H]1SCc1cc(C=O)cc(C)c12 C17H21NOS
C 2.442 -1.561 0.407
H -1.534 1.758 3.010
C -1.935 1.275 0.958
C -0.010 -0.475 1.751
C -1.107 1.358 -1.978
C -1.867 -0.013 0.143
C -1.181 -0.340 2.716
C 2.916 0.049 -1.384
H 3.943 -0.284 -1.286
H 0.611 -1.309 2.062
C 1.944 -0.516 -0.563
C 2.607 1.018 -2.328
C 0.594 -0.096 -0.681
C 3.672 1.593 -3.171
H 2.668 -1.122 1.379
H -2.602 -0.703 0.563
H -0.719 -3.854 -1.219
H -1.297 2.302 -1.464
C 0.284 0.857 -1.677
S -2.388 0.180 -1.565
H 3.364 -1.992 0.022
C 1.286 1.407 -2.472
H -0.815 -0.349 3.744
H -1.190 1.553 -3.046
H -1.850 -1.198 2.613
H 1.731 -2.368 0.551
H -1.136 -2.691 0.854
H -3.429 0.362 3.788
H 0.613 0.421 1.813
H -3.911 1.551 2.790
H -0.043 -2.310 -1.982
C -0.465 -0.683 0.268
H -2.819 1.851 0.680
C -0.691 -2.157 0.019
C -1.987 0.931 2.449
N -3.378 0.692 2.832
C -0.471 -2.807 -1.122
H -1.060 1.895 0.752
O 3.494 2.439 -4.018
H 4.684 1.193 -2.978
H 1.037 2.141 -3.229

## C=C[C@]12CC[C@H](N)C[C@@H]1SCc1cc(C=O)cc(C)c12, C17H21NOS

Rotational constants (GHz): 0.615, 0.206, 0.181

41
C=C[C@]12CC[C@H](N)C[C@@H]1SCc1cc(C=O)cc(C)c12 C17H21NOS
H 0.532 1.455 -1.645
C -1.581 0.651 -2.304
H -0.732 0.066 -2.639
S 0.702 -1.850 2.034
H 2.889 2.045 -1.393
C -0.712 -0.885 2.569
H -0.357 -0.091 3.231
H 2.746 0.376 -1.892
H 5.328 0.107 0.493
H -3.239 -0.272 2.725
O -5.647 0.527 2.179
C 2.551 1.059 -1.064
H -1.352 -1.539 3.158
H -1.377 1.705 -2.499
H 0.088 -3.200 -1.988
C -3.253 0.647 -0.510
H 5.157 1.239 -0.660
H 2.945 -1.496 -0.010
H -5.753 1.051 0.239
H 3.297 1.377 0.907
C -3.728 0.432 0.775
N 4.758 0.383 -0.297
H 1.499 -1.269 -1.868
C 3.378 0.605 0.127
H -2.437 0.368 -2.915
C -5.147 0.688 1.089
C -2.857 -0.061 1.734
C 2.810 -0.683 0.705
C -1.921 0.420 -0.850
C 0.646 -1.334 -1.204
H -0.994 -2.542 -0.641
H 3.353 -0.955 1.612
C 0.473 -0.203 -0.210
C -1.521 -0.302 1.432
H 0.878 1.895 0.008
C -0.130 -2.415 -1.278
H 1.263 0.392 1.694
C 1.339 -0.490 1.047
C -1.012 -0.021 0.143
C 1.056 1.130 -0.753
H -3.938 0.988 -1.278

## Cc1ccc(BCCc2ccccc2)cc1, C15H17B

Rotational constants (GHz): 0.801, 0.381, 0.305

33
Cc1ccc(BCCc2ccccc2)cc1 C15H17B
C -1.694 1.638 0.101
C 0.300 2.957 0.280
H 1.356 1.394 -2.085
C -1.748 1.526 1.486
C -0.140 -3.243 -0.026
H -2.549 0.967 1.949
H 2.157 -1.356 1.587
C 0.250 2.850 1.665
C 1.422 -1.641 0.845
C 1.103 -0.769 -0.184
H 1.588 0.198 -0.223
H -2.453 1.160 -0.507
H -0.816 2.046 3.349
C 0.805 -2.892 0.938
H 0.554 -3.552 2.960
H -1.545 2.294 -2.467
C -0.669 2.350 -0.520
C -0.554 2.395 -2.020
C 0.374 1.273 -2.547
H 0.499 1.417 -3.624
H 0.891 -4.850 1.819
C -0.774 2.130 2.273
H 1.006 3.330 2.270
H -0.623 -4.210 0.031
H 2.184 -3.763 2.336
H -1.210 -2.646 -1.782
H 1.099 3.518 -0.189
H -0.160 3.364 -2.328
C 0.147 -1.103 -1.158
C 1.130 -3.820 2.073
B -0.271 -0.135 -2.281
H -1.193 -0.464 -2.975
C -0.466 -2.362 -1.048

## N=C(CCCO)c1ccc(F)cc1, C10H12FNO

Rotational constants (GHz): 1.945, 0.375, 0.349

25
N=C(CCCO)c1ccc(F)cc1 C10H12FNO
N 0.566 -0.183 -2.140
C 2.655 -0.718 2.340
C 2.845 -1.371 1.133
H -1.124 1.725 -1.846
H 1.608 0.770 3.454
C -2.070 0.712 -0.207
H 2.188 -1.481 -0.909
C -0.844 1.361 -0.860
C 1.110 0.017 0.163
C 0.949 0.649 1.397
H 3.586 -2.152 1.058
O -2.847 -0.078 -2.307
C -2.567 -0.494 -0.974
F 3.404 -1.077 3.394
C 1.722 0.287 2.496
H -1.806 -1.280 -0.974
H -0.531 2.224 -0.272
H 0.221 1.436 1.519
H -3.468 -0.887 -0.496
H -3.166 -0.835 -2.799
H -0.083 0.141 -2.855
H -2.870 1.451 -0.151
C 2.068 -0.997 0.049
H -1.841 0.396 0.813
C 0.296 0.386 -1.027

## COCNS(=O)(=O)c1cccc(C(=O)OC)c1, C10H13NO5S

Rotational constants (GHz): 0.699, 0.262, 0.244

30
COCNS(=O)(=O)c1cccc(C(=O)OC)c1 C10H13NO5S
O 0.769 -2.847 -1.111
H 2.087 1.058 -2.760
C -2.997 3.415 1.333
C 1.560 0.996 -1.819
H -0.905 -1.693 -0.671
H -3.377 3.128 2.306
C 1.270 0.000 0.344
C -1.311 2.719 -0.116
C -0.590 -2.519 -1.315
O 3.066 -1.616 1.253
O -1.906 2.524 1.068
H 0.399 -4.283 0.318
C -0.181 1.779 -0.343
C 1.953 0.063 -0.866
H -0.156 -2.405 1.609
H 0.173 2.581 -2.287
H -1.234 -3.385 -1.133
O -1.660 3.559 -0.908
H -3.763 3.307 0.570
C 0.495 1.849 -1.560
S 1.731 -1.211 1.543
H -2.646 4.444 1.343
H -0.291 0.808 1.578
N 0.789 -2.518 1.275
H 2.776 -0.612 -1.048
C 1.022 -3.399 0.153
H 2.072 -3.674 0.154
H -0.690 -2.210 -2.351
C 0.209 0.853 0.622
O 1.336 -0.710 2.818